Tautomeric equilibria (calculated, gas phase, 298.15 K, ±1.5 kJ/mol)

tautomer A	tautomer B	ΔH (A to B) (kJ/mol)	ΔG (A to B) (kJ/mol)
CC(O)=C(C)CO	CC(=O)C(C)CO	-45.1	-44.6
C=C(O)C(C)CO	CC(=O)C(C)CO	-52.1	-55.3
CC(O)=CC(C)CO	CC(=O)CC(C)CO	-37.6	-40.0
C=C(O)CC(C)CO	CC(=O)CC(C)CO	-50.2	-55.1
CC(O)=CC(O)CO	CC(=O)CC(O)CO	-42.7	-44.5
C=C(O)CC(O)CO	CC(=O)CC(O)CO	-51.2	-54.7
C=C(O)NCC(C)CO	CC(=O)NCC(C)CO	-123.4	-119.8
CC(O)=NCC(C)CO	CC(=O)NCC(C)CO	-68.8	-68.3